Electron affinities of radicals (calculated, isolated molecules, 298.15 K, ±0.5 kcal/mol)

radical	anion	electron affinity (kcal/mol)
CO[CH]C(=O)C1CC1	CO[CH-]C(=O)C1CC1	33.8
COCC(=O)[C]1CC1	COCC(=O)[C-]1CC1	43.3